Computed bond dissociation enthalpy by substituent (isolated molecules, 298.15 K, ±2 kJ/mol):

substituent: molecule, product, bond dissociation enthalpy (kJ/mol)
tert-butyl: CC(C)(C)c1ncccc1CN, CC(C)(C)c1n[c]ccc1CN + [H], 445.0
phenyl: NCc1cccnc1-c1ccccc1, NCc1cc[c]nc1-c1ccccc1 + [H], 446.9
ethyl: CCc1ncccc1CN, CCc1n[c]ccc1CN + [H], 447.3
H: NCc1cccnc1, NCc1cc[c]nc1 + [H], 449.1
azidocarbonyl: [N-]=[N+]=NC(=O)c1ncccc1CN, [N-]=[N+]=NC(=O)c1n[c]ccc1CN + [H], 451.0
formyl: NCc1cccnc1C=O, NCc1cc[c]nc1C=O + [H], 452.2
cyanomethyl: N#CCc1ncccc1CN, N#CCc1n[c]ccc1CN + [H], 452.4
cyano: N#Cc1ncccc1CN, N#Cc1n[c]ccc1CN + [H], 453.5
methoxy: COc1ncccc1CN, COc1n[c]ccc1CN + [H], 453.5
chloro: NCc1cccnc1Cl, NCc1cc[c]nc1Cl + [H], 454.5
nitrooxy: NCc1cccnc1O[N+](=O)[O-], NCc1cc[c]nc1O[N+](=O)[O-] + [H], 455.1
nitroamino: NCc1cccnc1N[N+](=O)[O-], NCc1cc[c]nc1N[N+](=O)[O-] + [H], 455.6

amino: Nc1cccc(C(=O)O)c1, Nc1c[c]cc(C(=O)O)c1 + [H], 472.1
ethyl: CCc1cccc(C(=O)O)c1, CCc1c[c]cc(C(=O)O)c1 + [H], 472.2
benzyl: O=C(O)c1cccc(Cc2ccccc2)c1, O=C(O)c1c[c]cc(Cc2ccccc2)c1 + [H], 472.2
hydroxymethyl: O=C(O)c1cccc(CO)c1, O=C(O)c1c[c]cc(CO)c1 + [H], 472.5
phenyl: O=C(O)c1cccc(-c2ccccc2)c1, O=C(O)c1c[c]cc(-c2ccccc2)c1 + [H], 472.7
methylthio: CSc1cccc(C(=O)O)c1, CSc1c[c]cc(C(=O)O)c1 + [H], 472.7
vinyl: C=Cc1cccc(C(=O)O)c1, C=Cc1c[c]cc(C(=O)O)c1 + [H], 472.7
methoxy: COc1cccc(C(=O)O)c1, COc1c[c]cc(C(=O)O)c1 + [H], 472.8
bromo: O=C(O)c1cccc(Br)c1, O=C(O)c1c[c]cc(Br)c1 + [H], 473.8
methoxycarbonyl: COC(=O)c1cccc(C(=O)O)c1, COC(=O)c1c[c]cc(C(=O)O)c1 + [H], 474.7
trifluoromethyl: O=C(O)c1cccc(C(F)(F)F)c1, O=C(O)c1c[c]cc(C(F)(F)F)c1 + [H], 475.9
cyano: N#Cc1cccc(C(=O)O)c1, N#Cc1c[c]cc(C(=O)O)c1 + [H], 476.3

amino: Nc1cc2cccc(CO)c2[nH]1, Nc1cc2c[c]cc(CO)c2[nH]1 + [H], 472.3
acetamido: CC(=O)Nc1cc2cccc(CO)c2[nH]1, CC(=O)Nc1cc2c[c]cc(CO)c2[nH]1 + [H], 472.4
cyclopropyl: OCc1cccc2cc(C3CC3)[nH]c12, OCc1c[c]cc2cc(C3CC3)[nH]c12 + [H], 472.7
acetoxy: CC(=O)Oc1cc2cccc(CO)c2[nH]1, CC(=O)Oc1cc2c[c]cc(CO)c2[nH]1 + [H], 472.8
H: OCc1cccc2cc[nH]c12, OCc1c[c]cc2cc[nH]c12 + [H], 473.0
fluoro: OCc1cccc2cc(F)[nH]c12, OCc1c[c]cc2cc(F)[nH]c12 + [H], 473.0
hydroxymethyl: OCc1cc2cccc(CO)c2[nH]1, OCc1cc2c[c]cc(CO)c2[nH]1 + [H], 473.0
methylthio: CSc1cc2cccc(CO)c2[nH]1, CSc1cc2c[c]cc(CO)c2[nH]1 + [H], 473.1
mercapto: OCc1cccc2cc(S)[nH]c12, OCc1c[c]cc2cc(S)[nH]c12 + [H], 473.3
carbamoyl: NC(=O)c1cc2cccc(CO)c2[nH]1, NC(=O)c1cc2c[c]cc(CO)c2[nH]1 + [H], 473.4
acetyl: CC(=O)c1cc2cccc(CO)c2[nH]1, CC(=O)c1cc2c[c]cc(CO)c2[nH]1 + [H], 473.6
cyano: N#Cc1cc2cccc(CO)c2[nH]1, N#Cc1cc2c[c]cc(CO)c2[nH]1 + [H], 474.2